## Vibrations, calculated (isolated molecules, harmonic)

### O=[N+]([O-])OCC[SiH3], C2H7NO3Si

Vibrational wavenumbers, cm⁻¹: 60, 84, 112, 145, 158, 260, 336, 531, 578, 632, 702, 774, 784, 786, 888, 947, 964, 970, 979, 1026, 1097, 1221, 1229, 1315, 1318, 1411, 1472, 1522, 1698, 2255, 2257, 2270, 3048, 3070, 3098, 3128
Zero-point energy: 61.7 kcal/mol
Entropy at 298.15 K (vibrations below 60 cm^-1 counted as 60): 384.6 J/(mol K)
Rotational constants (GHz): 8.251, 0.798, 0.740

### O=[N+]([O-])OCCc1ccco1, C6H7NO4

Vibrational wavenumbers, cm⁻¹: 38, 48, 64, 115, 124, 299, 326, 353, 389, 604, 610, 655, 663, 748, 761, 777, 794, 826, 874, 880, 900, 946, 1012, 1030, 1059, 1078, 1115, 1180, 1230, 1245, 1290, 1310, 1329, 1338, 1418, 1424, 1484, 1495, 1552, 1649, 1703, 3061, 3096, 3126, 3159, 3260, 3270, 3294
Zero-point energy: 84.4 kcal/mol
Entropy at 298.15 K (vibrations below 60 cm^-1 counted as 60): 417.1 J/(mol K)
Rotational constants (GHz): 4.076, 0.468, 0.435

### CC(C)(C)CF, C5H11F

Vibrational wavenumbers, cm⁻¹: 124, 212, 230, 259, 268, 330, 341, 393, 406, 528, 763, 932, 946, 958, 960, 966, 1045, 1077, 1088, 1246, 1261, 1314, 1329, 1402, 1405, 1411, 1438, 1486, 1493, 1496, 1504, 1513, 1520, 1529, 3027, 3030, 3034, 3042, 3095, 3101, 3105, 3106, 3111, 3122, 3125
Zero-point energy: 95.9 kcal/mol
Entropy at 298.15 K (vibrations below 60 cm^-1 counted as 60): 346.0 J/(mol K)
Rotational constants (GHz): 4.452, 2.595, 2.591